# Effects of one substituent (calculated, isolated molecules, 298.15 K, ±0.02 eV)

## Bond dissociation enthalpy

substituent: molecule, product, bond dissociation enthalpy (eV)
- isopropyl: CC(C)CC(C=O)Oc1ccccc1, CC(C)CC([C]=O)Oc1ccccc1 + [H], 3.896
- H: CC(C=O)Oc1ccccc1, CC([C]=O)Oc1ccccc1 + [H], 3.896
- tert-butyl: CC(C)(C)CC(C=O)Oc1ccccc1, CC(C)(C)CC([C]=O)Oc1ccccc1 + [H], 3.897
- ethyl: CCCC(C=O)Oc1ccccc1, CCCC([C]=O)Oc1ccccc1 + [H], 3.898
- methyl: CCC(C=O)Oc1ccccc1, CCC([C]=O)Oc1ccccc1 + [H], 3.899
- cyano: N#CCC(C=O)Oc1ccccc1, N#CCC([C]=O)Oc1ccccc1 + [H], 3.920

- mercapto: CCC#CCS, C[CH]C#CCS + [H], 3.818
- chloro: CCC#CCCl, C[CH]C#CCCl + [H], 3.825
- benzyl: CCC#CCCc1ccccc1, C[CH]C#CCCc1ccccc1 + [H], 3.828
- methyl: CCC#CCC, C[CH]C#CCC + [H], 3.828
- carbamoyl: CCC#CCC(N)=O, C[CH]C#CCC(N)=O + [H], 3.836
- carboxy: CCC#CCC(=O)O, C[CH]C#CCC(=O)O + [H], 3.843
- ethynyl: C#CCC#CCC, C#CCC#C[CH]C + [H], 3.844
- cyano: CCC#CCC#N, C[CH]C#CCC#N + [H], 3.858

## Proton affinity

substituent: molecule, product, proton affinity (eV)
- H: CC(N)(O)[N+](=O)[O-], CC([NH3+])(O)[N+](=O)[O-], 8.605
- cyanomethyl: N#CCCC(N)(O)[N+](=O)[O-], N#CCCC([NH3+])(O)[N+](=O)[O-], 8.680
- methoxy: COCC(N)(O)[N+](=O)[O-], COCC([NH3+])(O)[N+](=O)[O-], 8.837
- carboxy: NC(O)(CC(=O)O)[N+](=O)[O-], [NH3+]C(O)(CC(=O)O)[N+](=O)[O-], 8.871
- allyl: C=CCCC(N)(O)[N+](=O)[O-], C=CCCC([NH3+])(O)[N+](=O)[O-], 8.981
- dimethylphosphino: CP(C)CC(N)(O)[N+](=O)[O-], CP(C)CC([NH3+])(O)[N+](=O)[O-], 9.008
- 2-oxopropyl: CC(=O)CCC(N)(O)[N+](=O)[O-], CC(=O)CCC([NH3+])(O)[N+](=O)[O-], 9.269